Binding of pairs of molecules (computed, isolated molecules, best geometry found, against the relaxed molecules far apart, ±0.004 eV)

pair: interaction energy (eV) | closest contact
dimethyl sulfone, CS(C)(=O)=O with dimethyl sulfone, CS(C)(=O)=O: -0.461 | O···H 2.34 Å
FC(Cl)Cl with fluorobenzene, Fc1ccccc1: -0.192 | H···C 2.63 Å
hydrogen chloride, Cl with bromine, BrBr: -0.088 | Cl···Br 3.29 Å
C[C@@](N)(O)S with water, O: -0.330 | O···H 1.96 Å
pyridine, c1ccncc1 with carbon dioxide, O=C=O: -0.189 | N···C 2.75 Å
naphthalene, c1ccc2ccccc2c1 with carbon disulfide, S=C=S: -0.163 | C···C 3.49 Å

22
CS(C)(=O)=O and CS(C)(=O)=O, interaction energy -0.461 eV
C 1.107 -1.455 1.636
S 1.790 0.105 1.183
C 0.734 1.263 1.987
O 3.104 0.212 1.743
O 1.622 0.265 -0.240
H 1.201 -1.579 2.711
H 1.705 -2.203 1.120
H 0.069 -1.487 1.312
H -0.282 1.107 1.635
H 1.103 2.248 1.708
H 0.817 1.125 3.062
C -1.088 1.453 -1.666
S -1.792 -0.087 -1.179
C -0.753 -1.276 -1.961
O -1.622 -0.222 0.246
O -3.109 -0.188 -1.735
H -0.055 1.483 -1.329
H -1.685 2.221 -1.179
H -1.165 1.548 -2.745
H -0.844 -1.168 -3.038
H -1.125 -2.249 -1.650
H 0.268 -1.117 -1.622

17
FC(Cl)Cl and Fc1ccccc1, interaction energy -0.192 eV
F 1.041 -2.834 -0.372
C -0.133 -2.244 -0.666
Cl -1.447 -3.258 -0.083
Cl -0.237 -1.998 -2.402
H -0.194 -1.283 -0.172
F 0.783 1.608 -2.199
C 0.433 1.291 -0.945
C -0.908 1.318 -0.602
C -1.264 0.986 0.702
C -0.289 0.635 1.632
C 1.050 0.613 1.256
C 1.423 0.941 -0.044
H -1.644 1.588 -1.344
H -2.306 0.998 0.987
H -0.573 0.375 2.641
H 1.810 0.336 1.972
H 2.455 0.927 -0.362

4
Cl and BrBr, interaction energy -0.088 eV
Cl -0.505 -1.938 1.003
H -0.492 -2.351 -0.204
Br 0.760 3.182 -0.802
Br 0.237 1.107 0.004